**Reaction thermochemistry, calculated (isolated molecules, 298.15 K, ±0.8 kcal/mol)**

reaction	ΔH (kcal/mol)	Gibbs energy of reaction (kcal/mol)
N=C(Cc1ccc(F)cc1)C1CCC1 + O[N+](=O)[O-] → N=C(Cc1ccc(F)cc1[N+](=O)[O-])C1CCC1 + O	-28.2	-26.1
N=C(Cc1ccc(F)cc1)C1CCC1 + [H][H] → CCC(C)C(=N)Cc1ccc(F)cc1	-34.6	-27.1
N=C(Cc1ccc(F)cc1)C1CCC1 + ClCl → N=C(Cc1ccc(F)cc1Cl)C1CCC1 + Cl	-29.1	-28.3
N=C(Cc1ccc(F)cc1)C1CCC1 + ClCl → N=C(Cc1ccc(F)cc1)C1(Cl)CCC1 + Cl	-32.0	-31.0
N=C(Cc1ccc(F)cc1)C1CCC1 + ClCl → N=C(Cc1ccc(F)c(Cl)c1)C1CCC1 + Cl	-26.7	-25.9
N=C(Cc1ccc(F)cc1)C1CCC1 + O[N+](=O)[O-] → N=C(Cc1ccc(F)c([N+](=O)[O-])c1)C1CCC1 + O	-23.6	-21.9
N=C(Cc1ccc(F)cc1)C1CCC1 + [H][H] → NC(Cc1ccc(F)cc1)C1CCC1	-21.3	-12.7
N=C(Cc1ccc(F)cc1)C1CCC1 + C → CC(=N)C1CCC1 + Cc1ccc(F)cc1	3.1	-0.3
N=C(Cc1ccccc1)Oc1ccccc1 + O[N+](=O)[O-] → N=C(Cc1ccccc1)Oc1ccc([N+](=O)[O-])cc1 + O	-31.0	-29.2
N=C(Cc1ccccc1)Oc1ccccc1 + ClCl → N=C(Cc1ccc(Cl)cc1)Oc1ccccc1 + Cl	-29.6	-28.7
N=C(Cc1ccccc1)Oc1ccccc1 + C → CCc1ccccc1 + N=COc1ccccc1	9.2	6.5
N=C(Cc1ccccc1)Oc1ccccc1 + ClCl → N=C(Oc1ccccc1)C(Cl)c1ccccc1 + Cl	-26.7	-25.7
N=C(Cc1ccccc1)Oc1ccccc1 + C → CC(=N)Oc1ccccc1 + Cc1ccccc1	2.1	-1.3
N=C(Cc1ccccc1)Oc1ccccc1 + O[N+](=O)[O-] → N=C(Cc1cccc([N+](=O)[O-])c1)Oc1ccccc1 + O	-30.7	-28.6
N=C(Cc1ccccc1)Oc1ccccc1 + ClCl → N=C(Cc1ccccc1)Oc1ccc(Cl)cc1 + Cl	-29.1	-28.4
N=C(Cc1ccccc1)Oc1ccccc1 + [H][H] → NC(Cc1ccccc1)Oc1ccccc1	-18.5	-9.2
N=C(Cc1cccs1)C1CCC1 + C → CC(=N)C1CCC1 + Cc1cccs1	2.8	-0.2
N=C(Cc1cccs1)C1CCC1 + [H][H] → CCCCC(=N)Cc1cccs1	-33.2	-25.7
N=C(Cc1cccs1)C1CCC1 + [H][H] → NC(Cc1cccs1)C1CCC1	-21.0	-12.4
N=C(Cc1cccs1)C1CCC1 + ClCl → N=C(Cc1cccs1)C1(Cl)CCC1 + Cl	-32.5	-31.4
N=C(Cc1cccs1)C1CCC1 + ClCl → N=C(Cc1cc(Cl)cs1)C1CCC1 + Cl	-27.7	-27.0
N=C(Cc1cccs1)C1CCC1 + ClCl → N=C(C1CCC1)C(Cl)c1cccs1 + Cl	-28.0	-27.2
N=C(Cc1cccs1)C1CCC1 + O[N+](=O)[O-] → N=C(Cc1ccc([N+](=O)[O-])s1)C1CCC1 + O	-26.9	-25.3
N=C(Cc1cccs1)C1CCC1 + O[N+](=O)[O-] → N=C(Cc1sccc1[N+](=O)[O-])C1CCC1 + O	-29.8	-27.9
N=C(Cc1cccs1)c1ccco1 + [H][H] → NC(Cc1cccs1)c1ccco1	-19.8	-11.4
N=C(Cc1cccs1)c1ccco1 + ClCl → N=C(Cc1cc(Cl)cs1)c1ccco1 + Cl	-27.9	-27.2
N=C(Cc1cccs1)c1ccco1 + C → CC(=N)c1ccco1 + Cc1cccs1	1.9	-1.1
N=C(Cc1cccs1)c1ccco1 + ClCl → N=C(Cc1cccs1)c1ccc(Cl)o1 + Cl	-26.4	-25.6
N=C(Cc1cccs1)c1ccco1 + O[N+](=O)[O-] → N=C(Cc1cccs1)c1occc1[N+](=O)[O-] + O	-23.5	-21.4
N=C(Cc1cccs1)c1ccco1 + O[N+](=O)[O-] → N=C(Cc1cc([N+](=O)[O-])cs1)c1ccco1 + O	-29.5	-27.8
N=C(Cc1cccs1)c1ccco1 + ClCl → N=C(c1ccco1)C(Cl)c1cccs1 + Cl	-26.3	-25.6
N=C(Cc1cccs1)c1ccco1 + C → Cc1ccco1 + N=CCc1cccs1	8.7	5.8